Reaction enthalpies from bond strengths (calculated, gas phase, 298.15 K, bond dissociation enthalpies in kcal/mol, ±0.5 kcal/mol)

C#CCCCCOC + C → CCCCOC + C#CC
Broken: C-C in C#CCCCCOC 79.0, C-H in C 104.7
Formed: C-C in CCCCOC 89.5, C-H in C#CC 91.5
ΔH = 183.7 - 181.0 = 2.7 kcal/mol